A relaxed molecule, calculated positions (Å). Atoms in the order of the SMILES, hydrogens last

c1ccc(Cc2ccc[nH]2)cc1

Aromatic bonds: C1:C2, C1:C12, C2:C3, C3:C4, C4:C11, C6:C7, C6:N10, C7:C8, C8:C9, C9:N10, C11:C12

atom x y z
C1 1.860 -2.528 1.280
C2 2.223 -1.184 1.241
C3 1.253 -0.204 1.090
C4 -0.097 -0.547 0.984
C5 -1.141 0.527 0.796
C6 -0.966 1.281 -0.483
C7 -1.062 2.622 -0.768
C8 -0.828 2.785 -2.163
C9 -0.593 1.539 -2.683
N10 -0.686 0.635 -1.658
C11 -0.450 -1.892 1.022
C12 0.522 -2.881 1.169
H13 2.615 -3.292 1.396
H14 3.264 -0.903 1.325
H15 1.537 0.840 1.043
H16 -2.132 0.068 0.836
H17 -1.093 1.245 1.617
H18 -1.280 3.396 -0.052
H19 -0.828 3.708 -2.716
H20 -0.360 1.223 -3.684
H21 -0.495 -0.349 -1.729
H22 -1.494 -2.170 0.942
H23 0.229 -3.921 1.197